**Calculated reaction enthalpies from bond strengths (isolated molecules, 298.15 K, bond dissociation enthalpies in kcal/mol, from a machine-learned potential, ±0.5 kcal/mol)**

COCNCSC + chloromethane, CCl -> dimethyl ether, COC + CSCNCCl; broken O-C in COCNCSC 82.9, C-Cl in chloromethane, CCl 83.6; formed O-C in dimethyl ether, COC 83.5, C-Cl in CSCNCCl 81.7; ΔH 166.5 - 165.2 = 1.3 kcal/mol